## Computed geometry (gas phase, Å, at the energy minimum)

### CCCC(=O)OCC(=O)OC, C7H12O4

23
CCCC(=O)OCC(=O)OC
C -1.500 -2.534 -0.585
C -0.475 -0.833 0.940
H -1.959 -2.199 1.506
H -0.463 -1.074 -1.805
H -2.199 -1.149 -2.095
O 2.073 2.395 0.727
C 2.727 2.947 -0.424
H 1.117 0.634 2.287
H 2.049 3.601 -0.964
H -2.359 -3.201 -0.671
H 3.574 3.502 -0.038
O 0.499 1.555 -0.645
H -0.625 -3.155 -0.397
O 0.656 -1.214 0.790
O -0.775 0.376 1.469
H -1.147 -2.418 -2.719
H -2.536 -0.923 0.446
C 0.355 1.182 1.738
C -1.316 -1.749 -1.876
H 0.003 2.019 2.336
C 0.958 1.709 0.452
H 3.057 2.148 -1.083
C -1.715 -1.619 0.613

Rotational constants (GHz): 2.161, 0.592, 0.520

### CN(C)COCOCCF, C6H14FNO2

24
CN(C)COCOCCF
N 0.720 0.244 -1.899
C -2.074 -0.062 1.375
H 1.142 -0.717 2.317
F -2.465 1.082 0.694
H -0.684 -0.520 -3.235
H 1.923 0.792 1.729
H 0.029 1.455 -0.388
O -0.001 0.988 2.182
H -1.561 -0.709 0.669
H -1.727 0.979 3.204
O 0.805 -0.297 0.396
H 1.741 -0.866 -3.334
C 0.845 0.760 -0.586
C 1.024 0.171 1.690
H 1.804 1.276 -0.484
H 2.752 -0.197 -2.049
H -0.949 -0.612 3.089
C -0.587 -0.331 -2.166
H -0.747 -1.279 -1.636
H -1.363 0.371 -1.866
H -2.974 -0.553 1.749
C 1.792 -0.664 -2.265
C -1.186 0.307 2.539
H 1.740 -1.617 -1.726

Rotational constants (GHz): 1.981, 0.836, 0.654

### NCC[C@@H](Cc1ccccc1)C(=O)O, C11H15NO2

29
NCC[C@@H](Cc1ccccc1)C(=O)O
H -1.282 -0.860 -0.130
C -0.868 1.949 -0.660
C 0.427 3.801 0.179
C 1.594 3.097 -0.091
O 0.250 -3.442 -1.169
H -1.831 1.506 -0.882
C -0.806 3.223 -0.108
H 0.814 -2.322 2.597
H -1.604 -2.091 3.053
C 0.638 -1.345 0.701
H 0.889 -0.351 1.079
H 2.438 1.275 -0.853
C 0.043 -2.167 1.834
N -1.161 -1.515 2.351
C -0.303 -1.184 -0.483
H 1.566 -1.810 0.364
H -1.641 -3.348 -2.405
C -0.496 -2.496 -1.202
H -1.719 3.766 0.095
H 1.203 -0.469 -1.857
H -0.240 -3.152 1.462
C 0.298 1.232 -0.934
C 1.526 1.821 -0.643
H 2.557 3.538 0.127
H 0.477 4.792 0.606
H -0.915 -0.643 2.804
C 0.216 -0.155 -1.509
H -0.451 -0.155 -2.373
O -1.618 -2.494 -1.954

Rotational constants (GHz): 1.093, 0.396, 0.354